Binding of pairs of molecules, computed (isolated molecules, best geometry found, against the relaxed molecules far apart, from a machine-learned potential, ±0.4 kJ/mol)

pair	interaction energy (kJ/mol)	closest contact
C#CC(F)(F)F with furan, c1ccoc1	-13.3	H···C 2.62 Å
CC/C(C)=N/C with furan, c1ccoc1	-18.1	H···O 2.75 Å